# Bond strengths, computed (gas phase, 298.15 K, ±1.8 kJ/mol)

## NC(CS)CC=O

bond	radicals formed	bond dissociation enthalpy (kJ/mol)
C-C	N[CH]CS + [CH2]C=O	318
C-S	[CH2]C(N)CC=O + sulfanyl radical, [SH]	318
C-C	N[CH]CC=O + [CH2]S	324
C-C	[CH2]C(N)CS + formyl radical, [CH]=O	356
C-N	amino radical, [NH2] + O=CC[CH]CS	363
S-H	NC(C[S])CC=O + hydrogen atom, [H]	365
C-H	N[C](CS)CC=O + hydrogen atom, [H]	375
C-H	NC(CS)C[C]=O + hydrogen atom, [H]	377
C-H	NC([CH]C=O)CS + hydrogen atom, [H]	390
C-H	NC([CH]S)CC=O + hydrogen atom, [H]	391
N-H	[NH]C(CS)CC=O + hydrogen atom, [H]	426

## NC(CS)CCO

bond	radicals formed	bond dissociation enthalpy (kJ/mol)
C-S	[CH2]C(N)CCO + sulfanyl radical, [SH]	317
C-C	N[CH]CCO + [CH2]S	331
C-C	N[CH]CS + [CH2]CO	352
S-H	NC(C[S])CCO + hydrogen atom, [H]	363
C-N	amino radical, [NH2] + OCC[CH]CS	369
C-C	[CH2]C(N)CS + [CH2]O	373
C-H	N[C](CS)CCO + hydrogen atom, [H]	380
C-H	NC(CS)C[CH]O + hydrogen atom, [H]	386
C-H	NC([CH]S)CCO + hydrogen atom, [H]	398
C-O	[CH2]CC(N)CS + hydroxyl radical, [OH]	402
C-H	NC([CH]CO)CS + hydrogen atom, [H]	422
N-H	[NH]C(CS)CCO + hydrogen atom, [H]	430
O-H	NC(CS)CC[O] + hydrogen atom, [H]	452

## NC(CS)C[N+](=O)[O-]

bond	radicals formed	bond dissociation enthalpy (kJ/mol)
C-N	[CH2]C(N)CS + O=[N+][O-]	258
C-C	N[CH]C[N+](=O)[O-] + [CH2]S	311
C-S	[CH2]C(N)C[N+](=O)[O-] + sulfanyl radical, [SH]	319
C-C	N[CH]CS + [CH2][N+](=O)[O-]	344
C-N	amino radical, [NH2] + O=[N+]([O-])C[CH]CS	360
S-H	NC(C[S])C[N+](=O)[O-] + hydrogen atom, [H]	365
C-H	N[C](CS)C[N+](=O)[O-] + hydrogen atom, [H]	369
C-H	NC([CH]S)C[N+](=O)[O-] + hydrogen atom, [H]	388
C-H	NC([CH][N+](=O)[O-])CS + hydrogen atom, [H]	405
N-H	[NH]C(CS)C[N+](=O)[O-] + hydrogen atom, [H]	424